Tautomers, calculated (gas phase, 298.15 K, ±0.2 to 0.7 kcal/mol)

| tautomer A | tautomer B | ΔH (A to B) (kcal/mol) | ΔG (A to B) (kcal/mol) |
| --- | --- | --- | --- |
| O=CCO[SiH3] | OC=CO[SiH3] | 4.9 | 4.3 |
| COCC(=O)CC(C)=O | C=C(O)CC(=O)COC | 11.3 | 12.2 |
| COCC(=O)CC(C)=O | C=C(O)CC(O)=COC | 18.6 | 19.3 |
| COCC(=O)CC(C)=O | COCC(=O)C=C(C)O | -3.0 | -2.4 |
| COCC(=O)CC(C)=O | COC=C(O)CC(C)=O | 7.9 | 7.7 |
| CC(=O)OCC(C)OC(=O)CS(C)=O | C=C(O)OCC(C)OC(O)=CS(C)=O | 43.3 | 43.3 |
| CC(=O)OCC(C)OC(=O)CS(C)=O | CC(=O)OCC(C)OC(O)=CS(C)=O | 15.0 | 15.6 |
| CC(=O)OCC(C)OC(=O)CS(C)=O | C=C(O)OCC(C)OC(=O)CS(C)=O | 27.2 | 27.5 |
| C#Cc1nc2ccc(NC(C)=O)cc2[nH]1 | C#Cc1nc2ccc(NC(=C)O)cc2[nH]1 | 25.1 | 25.6 |
| C#Cc1nc2ccc(NC(C)=O)cc2[nH]1 | C#Cc1nc2cc(NC(C)=O)ccc2[nH]1 | 1.5 | 1.5 |
| C#Cc1nc2ccc(NC(C)=O)cc2[nH]1 | C#Cc1nc2cc(N=C(C)O)ccc2[nH]1 | 11.0 | 11.6 |
| C#Cc1nc2ccc(NC(C)=O)cc2[nH]1 | C#Cc1nc2cc(NC(=C)O)ccc2[nH]1 | 25.5 | 26.2 |
| O=C1C(Cl)CCC1Oc1ccccc1 | OC1=C(Oc2ccccc2)CCC1Cl | 3.8 | 3.4 |
| O=C1C(Cl)CCC1Oc1ccccc1 | OC1=C(Cl)CCC1Oc1ccccc1 | 4.1 | 3.7 |
| COC(=O)c1oc(C)cc1C(F)(F)F | C=C1C=C(C(F)(F)F)C(C(=O)OC)O1 | 17.2 | 17.3 |
| COC(=O)CC(=O)CC(=O)OC | COC(=O)C=C(O)C=C(O)OC | 12.8 | 14.5 |
| COC(=O)CC(=O)CC(=O)OC | COC(=O)CC(=O)C=C(O)OC | 6.4 | 7.0 |
| COC(=O)CC(=O)CC(=O)OC | COC(O)=CC(=O)C=C(O)OC | 14.5 | 16.6 |
| COC(=O)CC(=O)CC(=O)OC | COC(=O)C=C(O)CC(=O)OC | -0.7 | -0.1 |
| N#CCNC(=O)c1cccc(C=O)c1 | N#CCN=C(O)c1cccc(C=O)c1 | 12.7 | 13.0 |
| COC(=O)C1CC1[Si](C)(C)C | COC(O)=C1CC1[Si](C)(C)C | 38.3 | 37.8 |
| OC(=CC1CO1)Cc1ccc(Cl)cc1 | OC(=Cc1ccc(Cl)cc1)CC1CO1 | -1.0 | -0.5 |
| OC(=CC1CO1)Cc1ccc(Cl)cc1 | O=C(Cc1ccc(Cl)cc1)CC1CO1 | -6.1 | -6.6 |
| O=C1CC(=O)N(C2CO2)C(=O)N1 | O=c1cc(O)n(C2CO2)c(O)n1 | 27.8 | 28.4 |
| O=C1CC(=O)N(C2CO2)C(=O)N1 | O=c1nc(O)cc(O)n1C1CO1 | 15.8 | 16.7 |
| O=C1CC(=O)N(C2CO2)C(=O)N1 | O=c1cc(O)n(C2CO2)c(=O)[nH]1 | 7.6 | 8.1 |
| O=C1CC(=O)N(C2CO2)C(=O)N1 | O=c1cc(O)[nH]c(=O)n1C1CO1 | 9.2 | 9.7 |
| CN(Cc1ccccc1)C(=O)CC(N)=O | CN(Cc1ccccc1)C(O)=CC(=N)O | 22.9 | 23.6 |
| CN(Cc1ccccc1)C(=O)CC(N)=O | CN(Cc1ccccc1)C(=O)C=C(N)O | 7.3 | 8.0 |
| CN(Cc1ccccc1)C(=O)CC(N)=O | CN(Cc1ccccc1)C(=O)CC(=N)O | 12.0 | 12.2 |
| CN(Cc1ccccc1)C(=O)CC(N)=O | CN(Cc1ccccc1)C(O)=CC(N)=O | 7.1 | 8.1 |